Conformers of C1CC[C@@]23CCC[C@@H]2NCCC[C@@H]3C1, computed (gas phase, atoms numbered as in the SMILES, hydrogens last, machine-learned potential, ±0.1 kcal/mol)

conformer  shape                                                       relative energy (kcal/mol)
1          C5 on C4 axial; C8 on C4 equatorial; C12 on C13 equatorial  0.00
2          C5 on C4 axial; C8 on C4 equatorial; C12 on C13 equatorial  0.15
3          differs in other angles                                     5.87
4          differs in other angles                                     7.72